Reaction enthalpies from bond strengths (computed, gas phase, 298.15 K, bond dissociation enthalpies in kcal/mol, ±0.5 kcal/mol)

COCOCCC(C)=O + O -> COCOCO + CC(C)=O
Broken: C-C in COCOCCC(C)=O 82.0, O-H in O 118.6
Formed: C-O in COCOCO 98.5, C-H in CC(C)=O 96.4
ΔH = 200.6 - 194.9 = 5.7 kcal/mol

COCOCCCO + O -> OCCCOO + COC
Broken: O-C in COCOCCCO 89.7, O-H in O 118.6
Formed: O-O in OCCCOO 45.4, C-H in COC 96.1
ΔH = 208.3 - 141.5 = 66.8 kcal/mol